## Bonds broken and formed, computed (gas phase, 298.15 K, bond dissociation enthalpies in kJ/mol, ±1.9 kJ/mol)

CC=COCOC + OO -> CC=COO + COCO
Broken: O-C in CC=COCOC 266, O-O in OO 210
Formed: O-O in CC=COO 73, C-O in COCO 409
ΔH = 476 - 482 = -6 kJ/mol

COC=CCl + CCl -> CCOC=CCl + Cl
Broken: C-H in COC=CCl 410, C-Cl in CCl 350
Formed: C-C in CCOC=CCl 373, H-Cl in Cl 431
ΔH = 760 - 804 = -44 kJ/mol